**Calculated bonds broken and formed (gas phase, 298.15 K, bond dissociation enthalpies in kJ/mol, machine-learned potential, ±2 kJ/mol)**

O=C(CCC(=O)C(F)(F)F)c1cccs1 + Cl -> O=C(CC(Cl)C(=O)C(F)(F)F)c1cccs1 + [H][H]; broken C-H in O=C(CCC(=O)C(F)(F)F)c1cccs1 386.2, Cl-H in Cl 431.1; formed C-Cl in O=C(CC(Cl)C(=O)C(F)(F)F)c1cccs1 299.1, H-H in [H][H] 435.4; ΔH 817.3 - 734.5 = 82.8 kJ/mol

NN1C(=O)CC(=O)NC1=O + CCl -> C + NN1C(=O)NC(=O)C(Cl)C1=O; broken H-C in NN1C(=O)CC(=O)NC1=O 380.6, C-Cl in CCl 349.7; formed H-C in C 438.0, C-Cl in NN1C(=O)NC(=O)C(Cl)C1=O 276.2; ΔH 730.3 - 714.2 = 16.1 kJ/mol